**Calculated effects of one substituent (isolated molecules, 298.15 K, from a machine-learned potential, ±2 kJ/mol)**

**Bond dissociation enthalpy**

substituent: molecule | product | bond dissociation enthalpy (kJ/mol)
isopropyl: CC(C)c1nc(C(C)(C)C)co1 | CC(C)c1nc(C(C)(C)C)[c]o1 + [H] | 505
ethyl: CCc1nc(C(C)(C)C)co1 | CCc1nc(C(C)(C)C)[c]o1 + [H] | 505
benzyl: CC(C)(C)c1coc(Cc2ccccc2)n1 | CC(C)(C)c1[c]oc(Cc2ccccc2)n1 + [H] | 506
methyl: Cc1nc(C(C)(C)C)co1 | Cc1nc(C(C)(C)C)[c]o1 + [H] | 506
vinyl: C=Cc1nc(C(C)(C)C)co1 | C=Cc1nc(C(C)(C)C)[c]o1 + [H] | 506
formyl: CC(C)(C)c1coc(C=O)n1 | CC(C)(C)c1[c]oc(C=O)n1 + [H] | 506
methoxycarbonyl: COC(=O)c1nc(C(C)(C)C)co1 | COC(=O)c1nc(C(C)(C)C)[c]o1 + [H] | 507
H: CC(C)(C)c1cocn1 | CC(C)(C)c1[c]ocn1 + [H] | 507
dimethylamino: CN(C)c1nc(C(C)(C)C)co1 | CN(C)c1nc(C(C)(C)C)[c]o1 + [H] | 508
carbamoyl: CC(C)(C)c1coc(C(N)=O)n1 | CC(C)(C)c1[c]oc(C(N)=O)n1 + [H] | 508
hydroxymethyl: CC(C)(C)c1coc(CO)n1 | CC(C)(C)c1[c]oc(CO)n1 + [H] | 508
acetoxy: CC(=O)Oc1nc(C(C)(C)C)co1 | CC(=O)Oc1nc(C(C)(C)C)[c]o1 + [H] | 508
chloro: CC(C)(C)c1coc(Cl)n1 | CC(C)(C)c1[c]oc(Cl)n1 + [H] | 509
methoxy: COc1nc(C(C)(C)C)co1 | COc1nc(C(C)(C)C)[c]o1 + [H] | 509
amino: CC(C)(C)c1coc(N)n1 | CC(C)(C)c1[c]oc(N)n1 + [H] | 509
trifluoromethyl: CC(C)(C)c1coc(C(F)(F)F)n1 | CC(C)(C)c1[c]oc(C(F)(F)F)n1 + [H] | 509
nitro: CC(C)(C)c1coc([N+](=O)[O-])n1 | CC(C)(C)c1[c]oc([N+](=O)[O-])n1 + [H] | 510
methylsulfonyl: CC(C)(C)c1coc(S(C)(=O)=O)n1 | CC(C)(C)c1[c]oc(S(C)(=O)=O)n1 + [H] | 510
hydroxy: CC(C)(C)c1coc(O)n1 | CC(C)(C)c1[c]oc(O)n1 + [H] | 510
acetamido: CC(=O)Nc1nc(C(C)(C)C)co1 | CC(=O)Nc1nc(C(C)(C)C)[c]o1 + [H] | 511

amino: COc1cc(N)n[nH]1 | COC1=CC(N)=N[N]1 + [H] | 364
acetamido: COc1cc(NC(C)=O)n[nH]1 | COC1=CC(NC(C)=O)=N[N]1 + [H] | 380
mercapto: COc1cc(S)n[nH]1 | COC1=CC(S)=N[N]1 + [H] | 381
hydroxy: COc1cc(O)n[nH]1 | COC1=CC(O)=N[N]1 + [H] | 381
phenyl: COc1cc(-c2ccccc2)n[nH]1 | COC1=CC(c2ccccc2)=N[N]1 + [H] | 387
vinyl: C=Cc1cc(OC)[nH]n1 | C=CC1=N[N]C(OC)=C1 + [H] | 388
aminomethyl: COc1cc(CN)n[nH]1 | COC1=CC(CN)=N[N]1 + [H] | 393
methyl: COc1cc(C)n[nH]1 | COC1=CC(C)=N[N]1 + [H] | 393
ethynyl: C#Cc1cc(OC)[nH]n1 | C#CC1=N[N]C(OC)=C1 + [H] | 393
cyclopropyl: COc1cc(C2CC2)n[nH]1 | COC1=CC(C2CC2)=N[N]1 + [H] | 394
chloro: COc1cc(Cl)n[nH]1 | COC1=CC(Cl)=N[N]1 + [H] | 396
bromo: COc1cc(Br)n[nH]1 | COC1=CC(Br)=N[N]1 + [H] | 397
fluoro: COc1cc(F)n[nH]1 | COC1=CC(F)=N[N]1 + [H] | 398
hydroxymethyl: COc1cc(CO)n[nH]1 | COC1=CC(CO)=N[N]1 + [H] | 398
carbamoyl: COc1cc(C(N)=O)n[nH]1 | COC1=CC(C(N)=O)=N[N]1 + [H] | 402
cyano: COc1cc(C#N)n[nH]1 | COC1=CC(C#N)=N[N]1 + [H] | 404
methoxycarbonyl: COC(=O)c1cc(OC)[nH]n1 | COC(=O)C1=N[N]C(OC)=C1 + [H] | 405
trifluoromethyl: COc1cc(C(F)(F)F)n[nH]1 | COC1=CC(C(F)(F)F)=N[N]1 + [H] | 405
carboxy: COc1cc(C(=O)O)n[nH]1 | COC1=CC(C(=O)O)=N[N]1 + [H] | 407
nitro: COc1cc([N+](=O)[O-])n[nH]1 | COC1=CC([N+](=O)[O-])=N[N]1 + [H] | 412

**Proton affinity**

substituent: molecule | product | proton affinity (kJ/mol)
hydroxy: C=CC(=O)CO | C=CC(=[OH+])CO | 806
cyanomethyl: C=CC(=O)CCC#N | C=CC(=[OH+])CCC#N | 814
fluoro: C=CC(=O)CF | C=CC(=[OH+])CF | 815
H: C=CC(C)=O | C=CC(C)=[OH+] | 829
fluoromethyl: C=CC(=O)CCF | C=CC(=[OH+])CCF | 839
methyl: C=CC(=O)CC | C=CC(=[OH+])CC | 841
ethyl: C=CC(=O)CCC | C=CC(=[OH+])CCC | 846
isopropyl: C=CC(=O)CC(C)C | C=CC(=[OH+])CC(C)C | 849
silyl: C=CC(=O)C[SiH3] | C=CC(=[OH+])C[SiH3] | 853
4-chlorophenyl: C=CC(=O)Cc1ccc(Cl)cc1 | C=CC(=[OH+])Cc1ccc(Cl)cc1 | 856
tert-butyl: C=CC(=O)CC(C)(C)C | C=CC(=[OH+])CC(C)(C)C | 857
methylthio: C=CC(=O)CSC | C=CC(=[OH+])CSC | 858
2-furyl: C=CC(=O)Cc1ccco1 | C=CC(=[OH+])Cc1ccco1 | 862
dihydroxyboryl: C=CC(=O)CB(O)O | C=CC(=[OH+])CB(O)O | 862
isopropenyl: C=CC(=O)CC(=C)C | C=CC(=[OH+])CC(=C)C | 863
methoxy: C=CC(=O)COC | C=CC(=[OH+])COC | 866
oxiranyl: C=CC(=O)CC1CO1 | C=CC(=[OH+])CC1CO1 | 875
4-methylphenyl: C=CC(=O)Cc1ccc(C)cc1 | C=CC(=[OH+])Cc1ccc(C)cc1 | 875
4-methoxyphenyl: C=CC(=O)Cc1ccc(OC)cc1 | C=CC(=[OH+])Cc1ccc(OC)cc1 | 880
4-aminophenyl: C=CC(=O)Cc1ccc(N)cc1 | C=CC(=[OH+])Cc1ccc(N)cc1 | 889